**Bond dissociation enthalpy by substituent, computed (isolated molecules, 298.15 K, ±2 kJ/mol)**

| substituent | molecule | product | bond dissociation enthalpy (kJ/mol) |
| --- | --- | --- | --- |
| amino | C#Cc1ccc(N)[nH]1 | C#Cc1[c]cc(N)[nH]1 + [H] | 500.7 |
| benzyl | C#Cc1ccc(Cc2ccccc2)[nH]1 | C#Cc1[c]cc(Cc2ccccc2)[nH]1 + [H] | 501.4 |
| aminomethyl | C#Cc1ccc(CN)[nH]1 | C#Cc1[c]cc(CN)[nH]1 + [H] | 501.4 |
| isopropyl | C#Cc1ccc(C(C)C)[nH]1 | C#Cc1[c]cc(C(C)C)[nH]1 + [H] | 501.7 |
| ethyl | C#Cc1ccc(CC)[nH]1 | C#Cc1[c]cc(CC)[nH]1 + [H] | 501.7 |
| mercapto | C#Cc1ccc(S)[nH]1 | C#Cc1[c]cc(S)[nH]1 + [H] | 501.9 |
| phenyl | C#Cc1ccc(-c2ccccc2)[nH]1 | C#Cc1[c]cc(-c2ccccc2)[nH]1 + [H] | 502.4 |
| acetamido | C#Cc1ccc(NC(C)=O)[nH]1 | C#Cc1[c]cc(NC(C)=O)[nH]1 + [H] | 502.8 |
| acetoxy | C#Cc1ccc(OC(C)=O)[nH]1 | C#Cc1[c]cc(OC(C)=O)[nH]1 + [H] | 503.0 |
| formyl | C#Cc1ccc(C=O)[nH]1 | C#Cc1[c]cc(C=O)[nH]1 + [H] | 503.6 |
| carboxy | C#Cc1ccc(C(=O)O)[nH]1 | C#Cc1[c]cc(C(=O)O)[nH]1 + [H] | 503.7 |
| methylsulfonyl | C#Cc1ccc(S(C)(=O)=O)[nH]1 | C#Cc1[c]cc(S(C)(=O)=O)[nH]1 + [H] | 503.9 |